Enthalpies of isomers, computed (isolated molecules, 298.15 K, ±0.3 kcal/mol)

C14H15FN2O

isomer,ΔH relative to the lowest isomer listed (kcal/mol)
C/C=C/c1c(F)cn(C)c1OCc1ccccn1,0.0
C/C=C\c1c(F)cn(C)c1OCc1ccccn1,1.1

C5H7ClO2S

isomer,ΔH relative to the lowest isomer listed (kcal/mol)
CS[C@@H]1C[C@@H](Cl)C(=O)O1,0.0
CS[C@@H]1C[C@H](Cl)C(=O)O1,1.0

C16H26N2O3SSi

isomer,ΔH relative to the lowest isomer listed (kcal/mol)
Cc1ccccc1[C@@H](O)N1C[C@@H]([N+](=O)[O-])SCC[C@H]1[Si](C)(C)C,0.0
Cc1ccccc1[C@@H](O)N1C[C@@H]([N+](=O)[O-])SCC[C@@H]1[Si](C)(C)C,1.1
Cc1ccccc1[C@@H](O)N1C[C@H]([N+](=O)[O-])SCC[C@H]1[Si](C)(C)C,1.6
Cc1ccccc1[C@@H](O)N1C[C@H]([N+](=O)[O-])SCC[C@@H]1[Si](C)(C)C,1.6